# Conformers of COC[C@H]1COC(=O)[C@H]1CO (calculated, isolated molecules, atoms numbered as in the SMILES, hydrogens last, from a machine-learned potential, ±0.1 kcal/mol)

conformer: shape | relative energy (kcal/mol)
1: C1-O2-C3-C4 -179°; O2-C3-C4-C5 65°; C7-C9-C10-O11 -65°; C9-C10-O11-H23 57°; hydrogen bond O11-H···O8 2.09 Å | 0.00
2: C1-O2-C3-C4 177°; O2-C3-C4-C5 173°; C7-C9-C10-O11 -178°; C9-C10-O11-H23 -74°; hydrogen bond O11-H···O2 1.99 Å | 0.01
3: C1-O2-C3-C4 -179°; O2-C3-C4-C5 -56°; C7-C9-C10-O11 -64°; C9-C10-O11-H23 56°; hydrogen bond O11-H···O8 2.09 Å | 0.32
4: C1-O2-C3-C4 82°; O2-C3-C4-C5 61°; C7-C9-C10-O11 -66°; C9-C10-O11-H23 57°; hydrogen bond O11-H···O8 2.10 Å | 1.71
5: C1-O2-C3-C4 173°; O2-C3-C4-C5 -57°; C7-C9-C10-O11 -176°; C9-C10-O11-H23 -81°; hydrogen bond O11-H···O2 1.92 Å | 1.92